**Geometry of CCCO/C=C/Cc1ccccc1, C12H16O (computed, isolated molecules, Å, at the energy minimum)**

29
C12H16O
H 0.1337 2.5790 3.9188
O -1.6664 1.0003 1.6418
C 2.2209 -1.5749 -3.6487
C -0.5808 -0.8604 0.5445
H 1.0984 -3.8255 -1.3780
C 1.1813 -2.8918 -1.9198
C 1.3959 -0.5050 -3.3137
C -0.6671 -1.9645 -0.4670
H 0.3403 1.4561 1.7041
C 2.1114 -2.7694 -2.9484
H -0.1596 0.2065 -2.0179
H -0.2349 0.3654 2.9784
H -2.5465 -0.1461 0.2467
H -1.5806 2.2053 3.9496
C -1.6078 -0.0374 0.7742
C -0.4876 1.2534 2.3920
H -1.6724 -1.9799 -0.8952
H -1.9177 3.5910 1.8817
H -1.2101 4.5547 3.1783
H -0.5197 -2.9314 0.0186
H -0.1972 3.9713 1.8594
H 2.7486 -3.6058 -3.1996
C 0.3505 -1.8280 -1.5770
H 0.3592 -0.7428 1.0660
C -1.0365 3.7155 2.5071
H 2.9432 -1.4758 -4.4465
C 0.4715 -0.6312 -2.2847
C -0.7465 2.4423 3.2877
H 1.4763 0.4289 -3.8525

Rotational constants (GHz): 1.848, 0.289, 0.268